## Calculated geometry (isolated molecules, Å, at the energy minimum)

11
C5H4O2
O -0.7028 0.6248 2.5778
O 2.3793 0.6632 1.0191
C 0.0603 0.4785 1.6459
H 1.7567 1.0972 2.9034
C -0.6023 -0.3184 -0.7878
H -1.4310 -1.7329 -2.0936
C -0.9543 -0.7556 -2.1302
C 1.5406 0.7733 1.8730
C -0.3267 0.0438 0.3314
H -1.6516 -0.0528 -2.5819
H -0.0683 -0.8211 -2.7571
SMILES: CC#CC(=O)C=O

11
C4H3FO3
C -0.6707 -1.3166 -1.0360
C 0.7734 1.5245 1.2650
C 0.1079 -0.6299 0.0357
O -0.8218 1.5333 -0.5118
C -0.0702 0.8834 0.1645
H -1.7359 -1.1595 -0.8694
O 0.3999 1.8499 2.3329
H -0.4349 -0.8728 -2.0024
O 0.8627 -1.1585 0.8175
H -0.4368 -2.3755 -1.0322
F 2.0264 1.7218 0.8362
SMILES: CC(=O)C(=O)C(=O)F